## Geometry and vibrations (calculated, gas phase, Å, at the energy minimum)

### NS(=O)(=O)[C@]12CCCCC[C@@H]1NCCC2, C10H20N2O2S

35
C10H20N2O2S
N -1.8762 1.2896 2.0483
S -0.3403 1.1324 1.4625
O 0.1091 2.4299 1.0488
O 0.3903 0.4084 2.4569
C -0.5462 0.1165 -0.0108
C -1.0692 -1.2851 0.3618
C -0.2303 -2.2692 1.1699
C 1.1343 -2.6066 0.5769
C 2.1757 -1.5208 0.8235
C 2.0871 -0.2606 -0.0510
C 0.7969 0.0669 -0.8118
N 1.0983 1.2716 -1.5764
C 0.0210 1.7333 -2.4356
C -1.2677 1.9950 -1.6715
C -1.6472 0.7356 -0.9080
H -1.9133 0.9686 3.0052
H -2.2110 2.2372 1.9482
H -1.2854 -1.7566 -0.6015
H -2.0368 -1.1511 0.8528
H -0.0922 -1.9105 2.1889
H -0.8250 -3.1836 1.2344
H 1.0408 -2.8290 -0.4909
H 1.4887 -3.5256 1.0477
H 3.1689 -1.9484 0.6796
H 2.1100 -1.2368 1.8727
H 2.8404 -0.3112 -0.8369
H 2.3493 0.6099 0.5551
H 0.6148 -0.7275 -1.5464
H 1.3436 2.0099 -0.9272
H 0.3604 2.6290 -2.9547
H -0.1544 0.9657 -3.1962
H -2.0759 2.2495 -2.3603
H -1.1272 2.8381 -0.9961
H -1.8807 -0.0390 -1.6444
H -2.5504 0.8743 -0.3134

Frequencies (harmonic, cm-1): 58, 115, 120, 164, 174, 190, 205, 232, 255, 283, 288, 320, 345, 368, 378, 394, 425, 458, 471, 484, 527, 545, 562, 601, 615, 663, 735, 791, 808, 843, 869, 871, 885, 894, 922, 961, 975, 995, 1009, 1020, 1072, 1084, 1091, 1107, 1120, 1130, 1162, 1171, 1175, 1183, 1215, 1229, 1256, 1260, 1275, 1298, 1318, 1347, 1357, 1366, 1376, 1379, 1382, 1386, 1396, 1400, 1405, 1408, 1420, 1474, 1488, 1491, 1491, 1498, 1499, 1503, 1517, 1529, 1592, 2994, 3013, 3014, 3015, 3025, 3036, 3038, 3044, 3048, 3061, 3066, 3083, 3087, 3089, 3102, 3106, 3107, 3517, 3533, 3645
Zero-point energy: 815.2 kJ/mol
Entropy at 298.15 K (vibrations below 60 cm^-1 counted as 60): 482.5 J/(mol K)
Rotational constants (GHz): 0.737, 0.578, 0.464

### NS(=O)(=O)[C@]12CCCCO[C@]1(CO[C@@H]1C[C@H](Cl)C1)CCC2, C14H24ClNO4S

45
C14H24ClNO4S
N 3.3048 -1.5562 -1.4867
S 1.9184 -1.7498 -2.3312
O 2.2133 -1.3349 -3.6686
O 1.4755 -3.0825 -2.0744
C 0.5921 -0.6109 -1.7185
C 0.7974 0.7567 -2.3645
C 2.0211 1.5491 -1.9012
C 1.9981 2.0005 -0.4419
C 2.1923 0.9540 0.6662
O 1.6972 -0.3739 0.4840
C 0.4632 -0.5917 -0.1672
C -0.6127 0.4077 0.2839
O -0.6499 0.3955 1.6965
C -1.7599 1.0964 2.1863
C -1.9211 1.0160 3.7086
C -3.4322 0.8876 3.4725
Cl -4.3351 -0.2270 4.5163
C -3.1543 0.4411 2.0305
C -0.0717 -1.9859 0.1627
C -1.0633 -2.2862 -0.9777
C -0.7129 -1.3169 -2.1357
H 3.1234 -1.5027 -0.4902
H 3.8287 -0.7597 -1.8176
H 0.8553 0.6163 -3.4428
H -0.1004 1.3511 -2.1751
H 2.0700 2.4493 -2.5166
H 2.9363 1.0011 -2.1234
H 1.0793 2.5620 -0.2722
H 2.8046 2.7226 -0.2925
H 1.7774 1.3512 1.5947
H 3.2606 0.8006 0.8203
H -1.5779 0.0869 -0.1201
H -0.4331 1.4230 -0.0666
H -1.7551 2.1293 1.8205
H -1.5087 0.0728 4.0620
H -1.5657 1.8394 4.3208
H -3.9455 1.8428 3.5206
H -3.0412 -0.6417 1.9848
H -3.8307 0.7878 1.2539
H -0.5293 -1.9915 1.1489
H 0.7475 -2.6995 0.1606
H -2.0925 -2.1305 -0.6542
H -0.9709 -3.3182 -1.3002
H -0.6100 -1.8275 -3.0909
H -1.4822 -0.5537 -2.2645

Frequencies (harmonic, cm-1): 16, 18, 55, 60, 77, 83, 110, 161, 177, 183, 198, 210, 238, 263, 276, 288, 296, 305, 316, 333, 362, 365, 373, 413, 434, 452, 460, 464, 501, 527, 545, 551, 590, 632, 659, 670, 730, 742, 780, 790, 809, 816, 835, 863, 877, 892, 897, 917, 937, 941, 947, 975, 1003, 1016, 1041, 1048, 1054, 1072, 1079, 1092, 1102, 1118, 1122, 1130, 1143, 1155, 1168, 1192, 1196, 1205, 1213, 1218, 1228, 1239, 1251, 1263, 1272, 1274, 1287, 1294, 1308, 1315, 1316, 1323, 1326, 1346, 1352, 1381, 1385, 1389, 1396, 1402, 1430, 1437, 1471, 1488, 1491, 1498, 1500, 1504, 1507, 1517, 1522, 1538, 1618, 3004, 3029, 3033, 3035, 3043, 3051, 3054, 3065, 3067, 3070, 3085, 3088, 3094, 3098, 3104, 3111, 3113, 3119, 3137, 3144, 3149, 3156, 3499, 3628
Zero-point energy: 1008.6 kJ/mol
Entropy at 298.15 K (vibrations below 60 cm^-1 counted as 60): 611.5 J/(mol K)
Rotational constants (GHz): 0.580, 0.135, 0.123

### NS(=O)(=O)[C@]12CCCCO[C@@]1(CO[C@@H]1C[C@H](Cl)C1)CCC2, C14H24ClNO4S

45
C14H24ClNO4S
N -1.4140 -3.7855 1.1834
S -0.5116 -2.7853 0.2334
O -1.2651 -2.4941 -0.9512
O 0.7815 -3.3911 0.1289
C -0.3756 -1.2944 1.2423
C -1.7528 -0.8870 1.8108
C -2.9540 -0.6760 0.8872
C -2.8980 0.5994 0.0573
C -1.6074 0.7310 -0.7219
O -0.5282 0.9748 0.1770
C 0.3459 -0.0936 0.4829
C 1.1565 -0.4985 -0.7621
O 1.9901 0.5459 -1.2222
C 1.3914 1.5029 -2.0566
C 2.3619 2.1444 -3.0624
C 1.6251 3.4672 -2.8216
Cl 2.5956 4.9560 -2.7800
C 1.1104 2.9120 -1.4881
C 1.3089 0.4346 1.5501
C 1.8300 -0.8163 2.2356
C 0.5588 -1.6339 2.4417
H -2.3397 -3.9235 0.8037
H -0.9251 -4.6557 1.3366
H -1.5716 0.0356 2.3675
H -2.0098 -1.6512 2.5445
H -3.8402 -0.6411 1.5241
H -3.0807 -1.5300 0.2221
H -3.7401 0.6237 -0.6380
H -2.9877 1.4723 0.7078
H -1.4324 -0.1623 -1.3212
H -1.6529 1.5916 -1.3924
H 1.8185 -1.3242 -0.5143
H 0.4989 -0.8359 -1.5654
H 0.5124 1.0815 -2.5513
H 2.4125 1.7530 -4.0746
H 3.3556 2.1811 -2.6192
H 0.8284 3.6396 -3.5388
H 1.8226 3.1227 -0.6917
H 0.1055 3.1698 -1.1686
H 0.7309 1.0408 2.2504
H 2.0760 1.0596 1.1012
H 2.3401 -0.6060 3.1735
H 2.5283 -1.3484 1.5897
H 0.0555 -1.3053 3.3515
H 0.7456 -2.7003 2.5382

Frequencies (harmonic, cm-1): 27, 45, 60, 72, 85, 93, 121, 158, 164, 193, 196, 219, 237, 246, 278, 291, 297, 303, 330, 344, 358, 382, 395, 420, 425, 427, 441, 461, 486, 517, 537, 557, 570, 574, 604, 643, 694, 738, 762, 802, 838, 848, 856, 861, 878, 898, 912, 924, 937, 950, 955, 976, 994, 1001, 1021, 1039, 1060, 1068, 1072, 1076, 1085, 1096, 1104, 1122, 1125, 1153, 1162, 1176, 1189, 1191, 1210, 1218, 1225, 1229, 1252, 1260, 1270, 1283, 1292, 1297, 1314, 1319, 1325, 1339, 1351, 1356, 1362, 1382, 1389, 1394, 1403, 1414, 1418, 1431, 1470, 1472, 1483, 1489, 1496, 1497, 1499, 1509, 1515, 1521, 1591, 3029, 3038, 3039, 3041, 3046, 3053, 3059, 3059, 3066, 3075, 3079, 3084, 3091, 3100, 3109, 3114, 3116, 3128, 3138, 3140, 3149, 3158, 3534, 3647
Zero-point energy: 1007.8 kJ/mol
Entropy at 298.15 K (vibrations below 60 cm^-1 counted as 60): 608.5 J/(mol K)
Rotational constants (GHz): 0.539, 0.146, 0.139

### NS(=O)(=O)[C@]12CCCCO[C@@]1(CO[C@@H]1C[C@@H](Cl)C1)CCC2, C14H24ClNO4S

45
C14H24ClNO4S
N -0.0233 -4.0579 -0.5897
S -0.6166 -2.5265 -0.4355
O -1.3440 -2.4696 0.7973
O -1.2574 -2.2078 -1.6771
C 0.8772 -1.5210 -0.2661
C 1.5640 -1.9965 1.0306
C 2.9038 -1.3225 1.3437
C 2.7644 -0.0518 2.1786
C 1.5713 0.7669 1.7172
O 1.5186 0.7843 0.2992
C 0.5053 0.0197 -0.3382
C -0.8798 0.4037 0.1737
O -0.9798 1.8118 0.1080
C -2.2643 2.2448 0.4580
C -3.4123 2.0126 -0.5543
C -3.8647 3.4586 -0.2830
Cl -5.1408 3.5328 0.9671
C -2.4724 3.7549 0.3009
C 0.6828 0.3545 -1.8166
C 1.9474 -0.4027 -2.1973
C 1.7551 -1.7654 -1.5259
H -0.3077 -4.4609 -1.4706
H -0.2934 -4.6267 0.1996
H 0.8807 -1.8896 1.8744
H 1.7353 -3.0663 0.9044
H 3.4208 -1.0854 0.4141
H 3.5367 -2.0332 1.8761
H 2.6303 -0.2992 3.2345
H 3.6785 0.5373 2.1000
H 1.6435 1.8018 2.0501
H 0.6520 0.3569 2.1335
H -1.6357 -0.0602 -0.4653
H -1.0650 0.0561 1.1941
H -2.5345 1.8882 1.4566
H -4.1328 1.2210 -0.3711
H -3.0029 1.9298 -1.5618
H -4.2163 4.0569 -1.1147
H -1.8101 4.1308 -0.4784
H -2.4181 4.3871 1.1818
H -0.1723 -0.0297 -2.3733
H 0.7480 1.4314 -1.9478
H 2.0801 -0.4955 -3.2736
H 2.8169 0.1091 -1.7879
H 2.6908 -2.2484 -1.2509
H 1.2409 -2.4340 -2.2147

Frequencies (harmonic, cm-1): 19, 33, 42, 64, 90, 100, 113, 148, 152, 179, 191, 216, 223, 230, 252, 276, 297, 303, 317, 322, 334, 370, 382, 408, 426, 447, 463, 468, 490, 536, 550, 566, 585, 613, 649, 655, 672, 767, 781, 794, 810, 823, 852, 868, 895, 898, 904, 933, 936, 949, 968, 990, 1003, 1005, 1021, 1035, 1043, 1058, 1073, 1087, 1090, 1106, 1113, 1133, 1148, 1154, 1165, 1181, 1185, 1194, 1208, 1223, 1228, 1231, 1254, 1265, 1274, 1278, 1289, 1293, 1304, 1309, 1310, 1323, 1348, 1354, 1366, 1379, 1383, 1387, 1388, 1395, 1418, 1448, 1460, 1485, 1488, 1489, 1492, 1500, 1503, 1512, 1519, 1533, 1593, 3022, 3027, 3035, 3048, 3053, 3060, 3065, 3068, 3068, 3072, 3073, 3076, 3079, 3094, 3098, 3110, 3111, 3125, 3142, 3143, 3146, 3152, 3537, 3649
Zero-point energy: 1007.4 kJ/mol
Entropy at 298.15 K (vibrations below 60 cm^-1 counted as 60): 614.0 J/(mol K)
Rotational constants (GHz): 0.435, 0.152, 0.135